Conformers, calculated (isolated molecules, atoms numbered as in the SMILES, hydrogens last, machine-learned potential, ±0.4 kJ/mol)

C[S@](=O)/C=N/C[SiH3]

| conformer | shape | relative energy (kJ/mol) |
| --- | --- | --- |
| 1 | C1-S2-C4-N5 -45°; C4-N5-C6-Si7 109° | 0.00 |
| 2 | C1-S2-C4-N5 -86°; C4-N5-C6-Si7 -110° | 0.28 |

C(#C[C@H]1CCCCOC1)c1ccncn1

| conformer | shape | relative energy (kJ/mol) |
| --- | --- | --- |
| 1 | differs in other angles | 0.00 |
| 2 | differs in other angles | 6.08 |
| 3 | differs in other angles | 7.27 |
| 4 | differs in other angles | 11.27 |
| 5 | differs in other angles | 12.34 |

C=CC/C(=C\P(C)C)C1CC1

| conformer | shape | relative energy (kJ/mol) |
| --- | --- | --- |
| 1 | C1-C2-C3-C4 2°; C2-C3-C4-C5 -88°; C4-C5-P6-C7 -148°; C3-C4-C9-C10 45° | 0.00 |
| 2 | C1-C2-C3-C4 -114°; C2-C3-C4-C5 -101°; C4-C5-P6-C7 -141°; C3-C4-C9-C10 161° | 2.23 |
| 3 | C1-C2-C3-C4 116°; C2-C3-C4-C5 -97°; C4-C5-P6-C7 -150°; C3-C4-C9-C10 -91° | 3.62 |
| 4 | C1-C2-C3-C4 -119°; C2-C3-C4-C5 -113°; C4-C5-P6-C7 -130°; C3-C4-C9-C10 -96° | 4.15 |
| 5 | C1-C2-C3-C4 -119°; C2-C3-C4-C5 97°; C4-C5-P6-C7 -105°; C3-C4-C9-C10 -86° | 4.31 |